Tautomeric equilibria (computed, gas phase, 298.15 K, ±0.3 to 0.7 kcal/mol)

tautomer A,tautomer B,ΔH (A to B) (kcal/mol),ΔG (A to B) (kcal/mol)
Nc1nc(O)ncc1CCO,Nc1nc(=O)[nH]cc1CCO,0.8,0.5
N=c1nc(O)[nH]cc1CCO,Nc1nc(=O)[nH]cc1CCO,-12.1,-12.5
Nc1[nH]c(=O)ncc1CCO,Nc1nc(=O)[nH]cc1CCO,-5.8,-5.7
N=c1[nH]c(=O)[nH]cc1CCO,Nc1nc(=O)[nH]cc1CCO,-0.4,-0.7
CC(C)(C)C=CC=C(O)Cc1ccccc1,CC(C)(C)CC=CC(=O)Cc1ccccc1,-8.8,-8.6
CC(C)(C)C=CCC(=O)Cc1ccccc1,CC(C)(C)CC=CC(=O)Cc1ccccc1,-2.5,-2.5
CC(C)(C)C=CCC(O)=Cc1ccccc1,CC(C)(C)CC=CC(=O)Cc1ccccc1,-10.1,-10.3
CC(C)(C)CC=CC(O)=Cc1ccccc1,CC(C)(C)CC=CC(=O)Cc1ccccc1,-9.7,-10.0
OC1=CCC(Cc2ccccc2)CC1Cl,O=C1CCC(Cc2ccccc2)CC1Cl,-8.0,-8.1
OC1=C(Cl)CC(Cc2ccccc2)CC1,O=C1CCC(Cc2ccccc2)CC1Cl,-5.1,-5.2
C=CCC(=C)O,C=CCC(C)=O,-11.2,-11.9
CC=CC(C)=O,C=CCC(C)=O,4.7,4.4
C=C(O)C=CC,C=CCC(C)=O,-5.9,-6.7
C=CC=C(C)O,C=CCC(C)=O,-5.4,-6.0
CC(CC=CO)C(F)(F)F,CC(CCC=O)C(F)(F)F,-8.4,-8.2
C=COC(C=Cc1ccc(N)cc1)=C(N)O,C=COC(C=Cc1ccc(N)cc1)C(N)=O,-19.2,-18.9
C=COC(CC=C1C=CC(=N)C=C1)C(=N)O,C=COC(C=Cc1ccc(N)cc1)C(N)=O,-29.6,-30.4
C=COC(CC=C1C=CC(=N)C=C1)C(N)=O,C=COC(C=Cc1ccc(N)cc1)C(N)=O,-16.9,-17.4
C=COC(C=Cc1ccc(N)cc1)C(=N)O,C=COC(C=Cc1ccc(N)cc1)C(N)=O,-12.7,-13.0